## Bonds broken and formed (calculated, gas phase, 298.15 K, bond dissociation enthalpies in kJ/mol, ±2 kJ/mol)

C=CCC(=O)c1cccc(S(C)(=O)=O)c1 + [H][H] -> C=C + CC(=O)c1cccc(S(C)(=O)=O)c1
Broken: C-C in C=CCC(=O)c1cccc(S(C)(=O)=O)c1 394.9, H-H in [H][H] 435.4
Formed: C-H in C=C 462.1, C-H in CC(=O)c1cccc(S(C)(=O)=O)c1 403.7
ΔH = 830.3 - 865.8 = -35.5 kJ/mol

CC(O)=CC(F)F + CCl -> C + OC(=CC(F)F)CCl
Broken: H-C in CC(O)=CC(F)F 381.3, C-Cl in CCl 349.7
Formed: H-C in C 438.0, C-Cl in OC(=CC(F)F)CCl 297.6
ΔH = 731.0 - 735.6 = -4.6 kJ/mol

CCC1CCCC(OC(C)=O)N1 + ClCl -> CCC1(Cl)CCCC(OC(C)=O)N1 + Cl
Broken: C-H in CCC1CCCC(OC(C)=O)N1 386.1, Cl-Cl in ClCl 242.0
Formed: C-Cl in CCC1(Cl)CCCC(OC(C)=O)N1 346.8, H-Cl in Cl 431.1
ΔH = 628.1 - 777.9 = -149.8 kJ/mol